**Calculated conformers (gas phase, atoms numbered as in the SMILES, hydrogens last, ±0.4 kJ/mol)**

**C=C/C=C(\Cc1ccccc1)C(=O)CN**

| conformer | shape | ΔE (kJ/mol) |
| --- | --- | --- |
| 1 | C1-C2-C3-C4 178°; C3-C4-C5-C6 -100°; C4-C5-C6-C7 -99°; C3-C4-C12-O13 -173°; C4-C12-C14-N15 177° | 0.0 |
| 2 | C1-C2-C3-C4 177°; C3-C4-C5-C6 -99°; C4-C5-C6-C7 -102°; C3-C4-C12-O13 -175°; C4-C12-C14-N15 -171° | 3.8 |
| 3 | C1-C2-C3-C4 -178°; C3-C4-C5-C6 98°; C4-C5-C6-C7 94°; C3-C4-C12-O13 172°; C4-C12-C14-N15 -170° | 4.2 |
| 4 | C1-C2-C3-C4 -179°; C3-C4-C5-C6 100°; C4-C5-C6-C7 125°; C3-C4-C12-O13 178°; C4-C12-C14-N15 173°; hydrogen bond N15-H···O13 2.12 Å | 4.3 |
| 5 | C1-C2-C3-C4 179°; C3-C4-C5-C6 -79°; C4-C5-C6-C7 120°; C3-C4-C12-O13 173°; C4-C12-C14-N15 -169° | 4.5 |

**COC(=O)c1cccc(/C=C/CCN)c1**

| conformer | shape | ΔE (kJ/mol) |
| --- | --- | --- |
| 1 | C1-O2-C3-O4 0°; O2-C3-C5-C6 -1°; C8-C9-C10-C11 179°; C10-C11-C12-C13 -111°; C11-C12-C13-N14 66° | 0.0 |
| 2 | C1-O2-C3-O4 0°; O2-C3-C5-C6 -2°; C8-C9-C10-C11 166°; C10-C11-C12-C13 112°; C11-C12-C13-N14 -65° | 0.1 |
| 3 | C1-O2-C3-O4 0°; O2-C3-C5-C6 179°; C8-C9-C10-C11 167°; C10-C11-C12-C13 112°; C11-C12-C13-N14 -66° | 0.5 |
| 4 | C1-O2-C3-O4 0°; O2-C3-C5-C6 -180°; C8-C9-C10-C11 -12°; C10-C11-C12-C13 111°; C11-C12-C13-N14 -66° | 0.8 |

**CS(=O)(=O)[C@@H]1CCS[C@@H](Cl)O1**

| conformer | shape | ΔE (kJ/mol) |
| --- | --- | --- |
| 1 | C1-S2-C5-C6 176°; S2 on C5 equatorial; Cl10 on C9 axial | 0.0 |
| 2 | C1-S2-C5-C6 73°; S2 on C5 equatorial; Cl10 on C9 axial | 5.2 |
| 3 | C1-S2-C5-C6 -176° | 8.6 |
| 4 | C1-S2-C5-C6 179° | 9.1 |
| 5 | C1-S2-C5-C6 174° | 13.1 |